**Calculated bond strengths (isolated molecules, 298.15 K, machine-learned potential, ±2 kJ/mol)**

COCc1ccc(N)s1

| bond | radicals formed | bond dissociation enthalpy (kJ/mol) |
| --- | --- | --- |
| C-O | C[O] + [CH2]c1ccc(N)s1 | 289 |
| N-H | COCc1ccc([NH])s1 + [H] | 338 |
| C-H | CO[CH]c1ccc(N)s1 + [H] | 343 |
| C-O | [CH3] + Nc1ccc(C[O])s1 | 356 |
| C-H | [CH2]OCc1ccc(N)s1 + [H] | 404 |
| C-C | [CH2]OC + Nc1cc[c]s1 | 437 |
| C-N | COCc1cc[c]s1 + [NH2] | 439 |
| C-H | COCc1[c]cc(N)s1 + [H] | 481 |
| C-H | COCc1c[c]c(N)s1 + [H] | 485 |

OCCC1=CC1C(F)(F)F

| bond | radicals formed | bond dissociation enthalpy (kJ/mol) |
| --- | --- | --- |
| C-C | [CH2]O + [CH2]C1=CC1C(F)(F)F | 313 |
| C-H | OC[CH]C1=CC1C(F)(F)F + [H] | 369 |
| C-O | [OH] + [CH2]CC1=CC1C(F)(F)F | 402 |
| C-H | O[CH]CC1=CC1C(F)(F)F + [H] | 405 |
| C-H | OCCC1=C[C]1C(F)(F)F + [H] | 424 |
| C-C | OCCC1=C[CH]1 + F[C](F)F | 430 |
| O-H | [O]CCC1=CC1C(F)(F)F + [H] | 447 |
| C-C | [CH2]CO + FC(F)(F)C1[C]=C1 | 449 |
| C-H | OCCC1=[C]C1C(F)(F)F + [H] | 467 |
| C-F | OCCC1=CC1[C](F)F + [F] | 529 |

C=CCC[SiH2]c1ccc(N)cc1

| bond | radicals formed | bond dissociation enthalpy (kJ/mol) |
| --- | --- | --- |
| C-C | [CH2]C=C + [CH2][SiH2]c1ccc(N)cc1 | 303 |
| C-H | C=C[CH]C[SiH2]c1ccc(N)cc1 + [H] | 345 |
| C-Si | [CH2]CC=C + Nc1ccc([SiH2])cc1 | 359 |
| N-H | C=CCC[SiH2]c1ccc([NH])cc1 + [H] | 382 |
| Si-H | C=CCC[SiH]c1ccc(N)cc1 + [H] | 383 |
| C-H | C=CC[CH][SiH2]c1ccc(N)cc1 + [H] | 408 |
| C-C | [CH]=C + [CH2]C[SiH2]c1ccc(N)cc1 | 410 |
| C-Si | C=CCC[SiH2] + Nc1cc[c]cc1 | 427 |
| C-N | C=CCC[SiH2]c1cc[c]cc1 + [NH2] | 437 |
| C-H | C=[C]CC[SiH2]c1ccc(N)cc1 + [H] | 451 |
| C-H | C=CCC[SiH2]c1[c]cc(N)cc1 + [H] | 464 |
| C-H | [CH]=CCC[SiH2]c1ccc(N)cc1 + [H] | 466 |
| C-H | C=CCC[SiH2]c1c[c]c(N)cc1 + [H] | 472 |

N#CCc1ccco1

| bond | radicals formed | bond dissociation enthalpy (kJ/mol) |
| --- | --- | --- |
| C-H | N#C[CH]c1ccco1 + [H] | 326 |
| C-C | [CH2]C#N + [c]1ccco1 | 426 |
| C-C | [C]#N + [CH2]c1ccco1 | 426 |
| C-H | N#CCc1cc[c]o1 + [H] | 497 |
| C-H | N#CCc1[c]cco1 + [H] | 500 |
| C-H | N#CCc1c[c]co1 + [H] | 503 |

C#Cc1cccnc1S(C)=O

| bond | radicals formed | bond dissociation enthalpy (kJ/mol) |
| --- | --- | --- |
| C-S | C#Cc1cccnc1[S]=O + [CH3] | 213 |
| C-S | C#Cc1[c]nccc1 + C[S]=O | 240 |
| C-H | C#Cc1cccnc1S([CH2])=O + [H] | 427 |
| C-H | C#Cc1cc[c]nc1S(C)=O + [H] | 454 |
| C-H | C#Cc1[c]ccnc1S(C)=O + [H] | 475 |
| C-H | C#Cc1c[c]cnc1S(C)=O + [H] | 476 |
| C-H | [C]#Cc1cccnc1S(C)=O + [H] | 552 |
| C-C | [C]#C + CS(=O)c1[c]cccn1 | 574 |

C#CCCCCC(F)(F)F

| bond | radicals formed | bond dissociation enthalpy (kJ/mol) |
| --- | --- | --- |
| C-C | C#C[CH2] + [CH2]CCC(F)(F)F | 329 |
| C-H | C#C[CH]CCCC(F)(F)F + [H] | 371 |
| C-C | C#CC[CH2] + [CH2]CC(F)(F)F | 381 |
| C-C | C#CCC[CH2] + [CH2]C(F)(F)F | 389 |
| C-H | C#CCC[CH]CC(F)(F)F + [H] | 418 |
| C-H | C#CC[CH]CCC(F)(F)F + [H] | 421 |
| C-C | C#CCCC[CH2] + F[C](F)F | 425 |
| C-H | C#CCCC[CH]C(F)(F)F + [H] | 427 |
| C-C | [C]#C + [CH2]CCCC(F)(F)F | 523 |
| C-F | C#CCCCC[C](F)F + [F] | 534 |
| C-H | [C]#CCCCCC(F)(F)F + [H] | 558 |

CC(=O)c1c(C=O)cccc1N(C)C

| bond | radicals formed | bond dissociation enthalpy (kJ/mol) |
| --- | --- | --- |
| C-N | C[N]c1cccc(C=O)c1C(C)=O + [CH3] | 295 |
| C-C | [CH3] + CN(C)c1cccc(C=O)c1[C]=O | 352 |
| C-H | CC(=O)c1c([C]=O)cccc1N(C)C + [H] | 380 |
| C-C | C[C]=O + CN(C)c1[c]c(C=O)ccc1 | 383 |
| C-N | CC(=O)c1[c]cccc1C=O + C[N]C | 388 |
| C-H | [CH2]N(C)c1cccc(C=O)c1C(C)=O + [H] | 389 |
| C-H | [CH2]C(=O)c1c(C=O)cccc1N(C)C + [H] | 400 |
| C-C | CC(=O)c1[c]cccc1N(C)C + [CH]=O | 411 |
| C-H | CC(=O)c1c(N(C)C)[c]ccc1C=O + [H] | 469 |
| C-H | CC(=O)c1c(C=O)c[c]cc1N(C)C + [H] | 471 |
| C-H | CC(=O)c1c(C=O)[c]ccc1N(C)C + [H] | 476 |